Calculated forces (±0.009 eV/Å), one bond to hydrogen stretched or pressed. Atoms in the order of the SMILES, hydrogens last

molecule                                   bond     relaxed length (Å)  length (Å)  force on H, away from its neighbour (eV/Å)  energy above the relaxed shape (eV)
C=C[C@H](NC(C)=O)O/C=C/c1cccs1             C6–H22   1.088               1.306       -4.005                                      0.536
C=C[C@H](O)N/C=C\[SiH3]                    C1–H9    1.078               1.186       -2.827                                      0.167
O=C(CC(F)(F)F)/N=C\c1ccc([N+](=O)[O-])cc1  C17–H24  1.078               1.185       -2.866                                      0.171
C#CCCC(=O)NCN                              C3–H12   1.091               1.003       3.686                                       0.147